Computed reaction energies (gas phase, 298.15 K, ±0.7 kcal/mol)

reaction	reaction enthalpy (kcal/mol)
CN(C)c1cccc(OC[N+](=O)[O-])c1 + chlorine, ClCl ⇌ CN(C)c1cc(Cl)cc(OC[N+](=O)[O-])c1 + hydrogen chloride, Cl	-29.4
CN(C)c1cccc(OC[N+](=O)[O-])c1 + chlorine, ClCl ⇌ CN(C)c1cccc(OC[N+](=O)[O-])c1Cl + hydrogen chloride, Cl	-24.8
CN(C)c1cccc(OC[N+](=O)[O-])c1 + chlorine, ClCl ⇌ CN(C)c1cccc(OC(Cl)[N+](=O)[O-])c1 + hydrogen chloride, Cl	-24.6
CN(C)c1cccc(OC[N+](=O)[O-])c1 + chlorine, ClCl ⇌ CN(CCl)c1cccc(OC[N+](=O)[O-])c1 + hydrogen chloride, Cl	-32.8
CC#CCC(F)C#N + chlorine, ClCl ⇌ CC#CC(Cl)C(F)C#N + hydrogen chloride, Cl	-24.1
CC#CCC(F)C#N + methane, C ⇌ CC#CCC + N#CCF	6.6
CC#CCC(F)C#N + hydrogen, [H][H] ⇌ CC=CCC(F)C#N	-39.8
CC#CCC(F)C#N + chlorine, ClCl ⇌ CC#CCC(F)(Cl)C#N + hydrogen chloride, Cl	-25.8